# Computed heats of reaction (gas phase, 298.15 K, from a machine-learned potential, ±0.03 eV)

reaction	heat of reaction (eV)
C=Cc1cccc(NC(=O)CS(C)(=O)=O)c1 + methane, C → C=Cc1cccc(NC(C)=O)c1 + dimethyl sulfone, CS(C)(=O)=O	0.153
C=Cc1cccc(NC(=O)CS(C)(=O)=O)c1 + methane, C → ethylene, C=C + Cc1cccc(NC(=O)CS(C)(=O)=O)c1	0.303
CC(=O)CC1C(=O)NC(=O)C1N + water, O → CC(O)(O)CC1C(=O)NC(=O)C1N	-0.239
CC(=O)CC1C(=O)NC(=O)C1N + chlorine, ClCl → NC1C(=O)NC(=O)C1CC(=O)CCl + hydrogen chloride, Cl	-1.064
CN(C)C1CC(C(C)(C)C)OC1=O + chlorine, ClCl → CN(C)C1CC(C(C)(C)CCl)OC1=O + hydrogen chloride, Cl	-1.236
CN(C)C1CC(C(C)(C)C)OC1=O + methane, C → ethane, CC + CC(C)C1CC(N(C)C)C(=O)O1	0.205
OCCC1=CC1c1cccs1 + water, O → OCCC1(O)CC1c1cccs1	-1.392
OCCC1=CC1c1cccs1 + bromine, BrBr → OCCC1(Br)C(Br)C1c1cccs1	-1.935
Oc1c[nH]c2cc(C3CC3)ccc12 + nitric acid, O[N+](=O)[O-] → O=[N+]([O-])c1c(C2CC2)ccc2c(O)c[nH]c12 + water, O	-1.329
Oc1c[nH]c2cc(C3CC3)ccc12 + chlorine, ClCl → Oc1c[nH]c2cc(C3(Cl)CC3)ccc12 + hydrogen chloride, Cl	-1.255
Cc1cc(C#Cc2ccccn2)cc2c1CNCC2 + chlorine, ClCl → Cc1c(Cl)c(C#Cc2ccccn2)cc2c1CNCC2 + hydrogen chloride, Cl	-1.217
Cc1cc(C#Cc2ccccn2)cc2c1CNCC2 + chlorine, ClCl → ClCc1cc(C#Cc2ccccn2)cc2c1CNCC2 + hydrogen chloride, Cl	-1.171